Calculated geometry (gas phase, Å, at the energy minimum)

15
C5H5N3O2
C 1.450 0.091 -0.253
C -1.930 -0.398 1.011
H 2.063 1.550 1.138
O -0.361 1.868 2.116
C -0.004 1.167 1.214
H -1.330 0.980 -0.439
H 0.192 -1.559 0.107
O 2.459 -0.127 -0.867
C -0.877 0.306 0.292
H 0.688 -1.019 -2.331
N -2.750 -1.006 1.553
N 1.297 1.012 0.766
N -0.166 -0.760 -1.852
C 0.113 -0.613 -0.443
H -0.844 -1.492 -2.014
SMILES: N#C[C@H]1C(=O)NC(=O)[C@@H]1N

14
C5H4N2O3
O 1.264 -2.146 -0.202
O 0.488 -0.495 1.990
O -1.090 1.253 -2.140
H -1.185 -1.123 0.962
N 1.157 2.651 0.777
C -0.257 -0.556 0.819
C 0.495 -1.231 -0.320
N 0.113 -0.602 -1.487
H 0.389 -0.915 -2.404
H -1.614 1.167 0.532
C -0.605 0.569 -1.287
C -0.629 0.817 0.234
H 1.112 -1.230 1.972
C 0.364 1.841 0.554
SMILES: N#C[C@H]1C(=O)NC(=O)[C@H]1O

24
C11H8N2O3
H 0.279 3.673 0.301
C -0.163 -2.409 -1.520
N -1.347 -3.044 -1.189
H -1.521 -4.011 -1.414
C -2.266 -2.273 -0.509
C 0.787 2.772 0.612
C 1.060 0.395 0.444
C 2.074 0.440 1.398
H -0.381 1.545 -0.693
C 2.437 1.656 1.951
H -1.585 -0.627 0.691
H -0.105 -0.278 -1.820
C -1.658 -0.868 -0.370
H 2.077 3.776 1.998
N -3.130 0.913 -1.590
C -0.245 -0.973 -0.990
H 3.226 1.688 2.690
C 1.794 2.830 1.562
O 0.777 -0.862 -0.041
H 2.562 -0.481 1.682
O -3.334 -2.633 -0.105
C 0.408 1.554 0.044
O 0.759 -2.901 -2.104
C -2.507 0.117 -1.029
SMILES: N#C[C@H]1C(=O)NC(=O)[C@@H]1Oc1ccccc1

15
C5H3N3O4
C 2.186 -0.014 0.459
O -0.443 1.457 -1.966
C -1.444 -0.148 0.378
H -1.639 -2.235 0.460
N -1.011 -1.456 0.334
C -0.192 0.730 0.224
O -0.797 2.883 -0.362
H 0.011 1.247 1.157
C 0.335 -1.629 0.061
N -0.492 1.790 -0.792
H 1.042 -0.154 -1.292
C 0.911 -0.230 -0.211
O 0.921 -2.669 0.014
N 3.179 0.191 1.012
O -2.567 0.237 0.524
SMILES: N#C[C@H]1C(=O)NC(=O)[C@@H]1[N+](=O)[O-]